## Conformers of CN[C@@](O)([C@@H]1CC[C@H]1C#N)n1ccnn1 (computed, gas phase, atoms numbered as in the SMILES, hydrogens last, from a machine-learned potential, ±0.1 kcal/mol)

conformer: shape, energy above the lowest (kcal/mol)
1: C1-N2-C3-O4 45°; N2-C3-O4-H20 -147°; N2-C3-C5-C6 169°; N2-C3-N11-C12 -33°; hydrogen bond O4-H···N15 2.06 Å, 0.00
2: C1-N2-C3-O4 70°; N2-C3-O4-H20 39°; N2-C3-C5-C6 172°; N2-C3-N11-C12 130°, 0.81
3: C1-N2-C3-O4 -75°; N2-C3-O4-H20 -34°; N2-C3-C5-C6 171°; N2-C3-N11-C12 136°, 1.04
4: C1-N2-C3-O4 59°; N2-C3-O4-H20 61°; N2-C3-C5-C6 54°; N2-C3-N11-C12 134°, 1.76
5: C1-N2-C3-O4 61°; N2-C3-O4-H20 -43°; N2-C3-C5-C6 -66°; N2-C3-N11-C12 146°, 2.83